**Bond dissociation enthalpy by substituent (calculated, isolated molecules, 298.15 K, from a machine-learned potential, ±0.02 eV)**

substituent,molecule,product,bond dissociation enthalpy (eV)
bromo,NC(=O)N1CCC(Br)CC1,NC(=O)N1C[CH]C(Br)CC1 + [H],4.235
methoxy,COC1CCN(C(N)=O)CC1,COC1[CH]CN(C(N)=O)CC1 + [H],4.350
methylthio,CSC1CCN(C(N)=O)CC1,CSC1[CH]CN(C(N)=O)CC1 + [H],4.382
nitro,NC(=O)N1CCC([N+](=O)[O-])CC1,NC(=O)N1C[CH]C([N+](=O)[O-])CC1 + [H],4.424
acetoxy,CC(=O)OC1CCN(C(N)=O)CC1,CC(=O)OC1[CH]CN(C(N)=O)CC1 + [H],4.430